## Computed deprotonation enthalpies (isolated molecules, 298.15 K, ±0.02 eV)

### C=CC=C=CC(C)=O

ion formed,atom,deprotonation enthalpy (eV)
C=CC=C=CC([CH2-])=O,C,15.771

### CSCCCCCS

ion formed,atom,deprotonation enthalpy (eV)
CSCCCCC[S-],S,15.120

### O=C(S)CCCl

ion formed,atom,deprotonation enthalpy (eV)
O=C([S-])CCCl,S,14.270

### CC=C(O)CC(F)(F)F

ion formed,atom,deprotonation enthalpy (eV)
CC=C([O-])CC(F)(F)F,O,15.092

### COCC(=O)NCN

ion formed,atom,deprotonation enthalpy (eV)
COCC(=O)[N-]CN,N,15.459
CO[CH-]C(=O)NCN,C,16.215
COCC(=O)NC[NH-],N,16.598

### CC(CC#N)[N+](=O)[O-]

ion formed,atom,deprotonation enthalpy (eV)
C[C-](CC#N)[N+](=O)[O-],C,14.927
CC([CH-]C#N)[N+](=O)[O-],C,15.290